**Bond lengths and angles, calculated (gas phase, atoms numbered as in the SMILES, hydrogens last)**

CP(C)/C(O)=C\C(=O)CCCl:

bond	length (Å)
C1-P2	1.838
P2-C3	1.850
P2-C4	1.845
C4-O5	1.354
C4=C6	1.353
C6-C7	1.451
C7=O8	1.225
C7-C9	1.519
C9-C10	1.510
C10-Cl11	1.790
C1-H12	1.089
C1-H13	1.090
C1-H14	1.085
C3-H15	1.090
C3-H16	1.093
C3-H17	1.091
O5-H18	0.960
C6-H19	1.082
C9-H20	1.089
C9-H21	1.095
C10-H22	1.085
C10-H23	1.085

angle	value (degrees)
C1-P2-C3	97.7
C1-P2-C4	100.7
C3-P2-C4	98.8
P2-C4-O5	119.6
P2-C4-C6	124.0
O5-C4-C6	116.3
C4-C6-C7	122.2
C6-C7-O8	122.9
C6-C7-C9	117.1
O8-C7-C9	120.0
C7-C9-C10	112.0
C9-C10-Cl11	110.4

CCO[C@@H]1CCO[C@@H](/N=N/c2cccc(Cl)c2)C1:

bond	length (Å)
C1-C2	1.509
C2-O3	1.415
O3-C4	1.420
C4-C5	1.526
C5-C6	1.518
C6-O7	1.421
O7-C8	1.400
C8-N9	1.454
N9=N10	1.242
N10-C11	1.433
C11:C12	1.389
C12:C13	1.391
C13:C14	1.388
C14:C15	1.393
C15-Cl16	1.733
C15:C17	1.383
C8-C18	1.525
C18-C4	1.520
C17:C11	1.395
C1-H19	1.088
C1-H20	1.088
C1-H21	1.089
C2-H22	1.096
C2-H23	1.095
C4-H24	1.096
C5-H25	1.092
C5-H26	1.090
C6-H27	1.087
C6-H28	1.096
C8-H29	1.097
C12-H30	1.080
C13-H31	1.080
C14-H32	1.080
C17-H33	1.079
C18-H34	1.091
C18-H35	1.088

angle	value (degrees)
C1-C2-O3	108.1
C2-O3-C4	114.0
O3-C4-C5	112.1
O3-C4-C18	106.5
C5-C4-C18	109.5
C4-C5-C6	110.0
C5-C6-O7	111.0
C6-O7-C8	110.9
O7-C8-N9	112.7
O7-C8-C18	111.3
N9-C8-C18	107.4
C8-N9-N10	114.6
N9-N10-C11	113.7
N10-C11-C12	115.3

CCO[C@@H]1CCO[C@H](/N=N/c2cccc(Cl)c2)C1:

bond	length (Å)
C1-C2	1.509
C2-O3	1.415
O3-C4	1.413
C4-C5	1.523
C5-C6	1.520
C6-O7	1.418
O7-C8	1.404
C8-N9	1.459
N9=N10	1.243
N10-C11	1.430
C11:C12	1.389
C12:C13	1.391
C13:C14	1.388
C14:C15	1.394
C15-Cl16	1.732
C15:C17	1.383
C8-C18	1.521
C18-C4	1.517
C17:C11	1.395
C1-H19	1.088
C1-H20	1.088
C1-H21	1.089
C2-H22	1.097
C2-H23	1.094
C4-H24	1.101
C5-H25	1.091
C5-H26	1.091
C6-H27	1.087
C6-H28	1.098
C8-H29	1.098
C12-H30	1.080
C13-H31	1.080
C14-H32	1.080
C17-H33	1.079
C18-H34	1.090
C18-H35	1.091

angle	value (degrees)
C1-C2-O3	108.0
C2-O3-C4	113.8
O3-C4-C5	113.2
O3-C4-C18	107.0
C5-C4-C18	109.6
C4-C5-C6	109.6
C5-C6-O7	111.5
C6-O7-C8	111.0
O7-C8-N9	105.5
O7-C8-C18	111.6
N9-C8-C18	108.8
C8-N9-N10	111.4
N9-N10-C11	114.4
N10-C11-C12	115.4

O=C1O[C@@H](C(F)(F)F)C[C@H]1Br:

bond	length (Å)
O1=C2	1.187
C2-O3	1.366
O3-C4	1.425
C4-C5	1.515
C5-F6	1.330
C5-F7	1.338
C5-F8	1.329
C4-C9	1.527
C9-C10	1.516
C10-Br11	1.918
C10-C2	1.523
C4-H12	1.091
C9-H13	1.089
C9-H14	1.085
C10-H15	1.089

angle	value (degrees)
O1-C2-O3	122.7
O1-C2-C10	129.3
O3-C2-C10	107.9
C2-O3-C4	110.8
O3-C4-C5	108.1
O3-C4-C9	106.3
C5-C4-C9	113.4
C4-C5-F6	112.0
C4-C5-F7	108.9
C4-C5-F8	111.6
F6-C5-F7	108.0
F6-C5-F8	108.1
F7-C5-F8	108.1
C4-C9-C10	100.8

CC(C)(C(=O)O)c1nnno1:

bond	length (Å)
C1-C2	1.533
C2-C3	1.529
C2-C4	1.525
C4=O5	1.199
C4-O6	1.345
C2-C7	1.495
C7:N8	1.296
N8:N9	1.380
N9:N10	1.246
N10:O11	1.426
O11:C7	1.325
C1-H12	1.087
C1-H13	1.087
C1-H14	1.088
C3-H15	1.089
C3-H16	1.086
C3-H17	1.088
O6-H18	0.966

angle	value (degrees)
C1-C2-C3	110.9
C1-C2-C4	107.4
C1-C2-C7	109.7
C3-C2-C4	109.6
C3-C2-C7	109.5
C4-C2-C7	109.7
C2-C4-O5	124.6
C2-C4-O6	111.7
O5-C4-O6	123.6
C2-C7-N8	127.8
C2-C7-O11	119.1
N8-C7-O11	113.0
C7-N8-N9	103.9
N8-N9-N10	112.3

CO[C@@H]1CC[C@@H]2NC[C@H](F)[C@@H]2[C@H](Oc2cccc3ocnc23)CC1:

bond	length (Å)
C1-O2	1.409
O2-C3	1.421
C3-C4	1.517
C4-C5	1.534
C5-C6	1.514
C6-N7	1.463
N7-C8	1.459
C8-C9	1.531
C9-F10	1.396
C9-C11	1.553
C11-C12	1.529
C12-O13	1.439
O13-C14	1.350
C14:C15	1.395
C15:C16	1.395
C16:C17	1.390
C17:C18	1.380
C18:O19	1.371
O19:C20	1.357
C20:N21	1.284
N21:C22	1.404
C12-C23	1.539
C23-C24	1.532
C24-C3	1.528
C11-C6	1.557
C22:C14	1.403
C22:C18	1.395
C1-H25	1.087
C1-H26	1.095
C1-H27	1.092
C3-H28	1.100
C4-H29	1.089
C4-H30	1.092
C5-H31	1.089
C5-H32	1.089
C6-H33	1.097
N7-H34	1.015
C8-H35	1.087
C8-H36	1.092
C9-H37	1.089
C11-H38	1.091
C12-H39	1.086
C15-H40	1.081
C16-H41	1.080
C17-H42	1.078
C20-H43	1.076
C23-H44	1.093
C23-H45	1.090
C24-H46	1.091
C24-H47	1.090

angle	value (degrees)
C1-O2-C3	113.8
O2-C3-C4	106.2
O2-C3-C24	111.2
C4-C3-C24	114.2
C3-C4-C5	114.1
C4-C5-C6	111.7
C5-C6-N7	112.7
C5-C6-C11	117.9
N7-C6-C11	106.1
C6-N7-C8	102.9
N7-C8-C9	107.2
C8-C9-F10	109.5
C8-C9-C11	105.3
F10-C9-C11	111.6